Conformers, computed (isolated molecules, atoms numbered as in the SMILES, hydrogens last, from a machine-learned potential, ±0.004 eV)

C[C@]1(B(O)O)CC[C@H](/N=N\[C@@H](O)c2nnoc2C#N)[C@]1(C)N:

conformer: shape | ΔE (eV)
1: C1-C2-B3-O4 -113°; C2-B3-O4-H26 -1°; C2-B3-O5-H27 -179°; C7-C8-N9-N10 151°; N9-N10-C11-O12 154° | 0.000
2: C1-C2-B3-O4 -114°; C2-B3-O4-H26 178°; C2-B3-O5-H27 -178°; C7-C8-N9-N10 151°; N9-N10-C11-O12 153° | 0.118
3: C1-C2-B3-O4 -153°; C2-B3-O4-H26 179°; C2-B3-O5-H27 180°; C7-C8-N9-N10 86°; N9-N10-C11-O12 101° | 0.241

C[C@]1(B(O)O)CCC[C@H]2[C@@H](C#N)CCCN[C@@H]21:

1: C1-C2-B3-O4 -8°; C2-B3-O4-H21 1°; C2-B3-O5-H22 178°; C1 on C2 axial; B3 on C2 equatorial; C10 on C9 equatorial; N16 on C17 equatorial | 0.000
2: C1-C2-B3-O4 178°; C2-B3-O4-H21 -1°; C2-B3-O5-H22 -1°; C1 on C2 axial; B3 on C2 equatorial; C10 on C9 equatorial; N16 on C17 equatorial | 0.087
3: C1-C2-B3-O4 141°; C2-B3-O4-H21 175°; C2-B3-O5-H22 -176°; C1 on C2 axial; B3 on C2 equatorial; C10 on C9 equatorial; N16 on C17 equatorial | 0.123
4: C1-C2-B3-O4 -177°; C2-B3-O4-H21 3°; C2-B3-O5-H22 -4°; C1 on C2 axial; B3 on C2 equatorial; C10 on C9 equatorial; N16 on C17 equatorial | 0.141